# Calculated conformers of COc1ccc(CN(C=O)CC(C)=O)cc1 (isolated molecules, atoms numbered as in the SMILES, hydrogens last, ±0.1 kcal/mol)

| conformer | shape | energy above the lowest (kcal/mol) |
| --- | --- | --- |
| 1 | C1-O2-C3-C4 -1°; C5-C6-C7-N8 90°; C6-C7-N8-C9 108°; C7-N8-C9-O10 -177°; C7-N8-C11-C12 84° | 0.00 |
| 2 | C1-O2-C3-C4 180°; C5-C6-C7-N8 56°; C6-C7-N8-C9 -127°; C7-N8-C9-O10 -175°; C7-N8-C11-C12 74° | 0.15 |
| 3 | C1-O2-C3-C4 -180°; C5-C6-C7-N8 -117°; C6-C7-N8-C9 -128°; C7-N8-C9-O10 -177°; C7-N8-C11-C12 69° | 0.36 |
| 4 | C1-O2-C3-C4 1°; C5-C6-C7-N8 -97°; C6-C7-N8-C9 -96°; C7-N8-C9-O10 1°; C7-N8-C11-C12 -76° | 0.58 |